## Bond strengths (calculated, isolated molecules, 298.15 K, ±0.6 kcal/mol)

### COCN(C)C(=O)CNC(C)=O

| bond | radicals formed | bond dissociation enthalpy (kcal/mol) |
| --- | --- | --- |
| C-O | [CH3] (methyl radical) + CC(=O)NCC(=O)N(C)C[O] | 84.6 |
| C-O | C[O] (methoxy radical) + [CH2]N(C)C(=O)CNC(C)=O | 81.6 |
| C-N | [CH2]OC + C[N]C(=O)CNC(C)=O | 91.6 |
| C-N | COC[N]C(=O)CNC(C)=O + [CH3] (methyl radical) | 92.1 |
| C-N | C[N]COC + CC(=O)NC[C]=O | 95.2 |
| C-C | COCN(C)[C]=O + [CH2]NC(C)=O | 80.8 |
| C-N | [CH2]C(=O)N(C)COC + CC([NH])=O | 94.4 |
| C-N | COCN(C)C(=O)C[NH] + C[C]=O (acetyl radical) | 97.8 |
| C-C | COCN(C)C(=O)CN[C]=O + [CH3] (methyl radical) | 89.2 |
| C-H | [CH2]OCN(C)C(=O)CNC(C)=O + [H] (hydrogen atom) | 96.7 |
| C-H | CO[CH]N(C)C(=O)CNC(C)=O + [H] (hydrogen atom) | 95.2 |
| C-H | [CH2]N(COC)C(=O)CNC(C)=O + [H] (hydrogen atom) | 95.2 |
| C-H | COCN(C)C(=O)[CH]NC(C)=O + [H] (hydrogen atom) | 84.4 |
| N-H | COCN(C)C(=O)C[N]C(C)=O + [H] (hydrogen atom) | 110.0 |
| C-H | [CH2]C(=O)NCC(=O)N(C)COC + [H] (hydrogen atom) | 99.3 |

### COCN(C)C(=O)CO

| bond | radicals formed | bond dissociation enthalpy (kcal/mol) |
| --- | --- | --- |
| C-O | [CH3] (methyl radical) + CN(C[O])C(=O)CO | 84.5 |
| C-O | C[O] (methoxy radical) + [CH2]N(C)C(=O)CO | 81.6 |
| C-N | [CH2]OC + C[N]C(=O)CO | 91.6 |
| C-N | COC[N]C(=O)CO + [CH3] (methyl radical) | 91.7 |
| C-N | C[N]COC + O=[C]CO | 95.0 |
| C-C | COCN(C)[C]=O + [CH2]O | 84.2 |
| C-O | [CH2]C(=O)N(C)COC + [OH] (hydroxyl radical) | 93.0 |
| C-H | [CH2]OCN(C)C(=O)CO + [H] (hydrogen atom) | 96.9 |
| C-H | CO[CH]N(C)C(=O)CO + [H] (hydrogen atom) | 94.7 |
| C-H | [CH2]N(COC)C(=O)CO + [H] (hydrogen atom) | 93.8 |
| C-H | COCN(C)C(=O)[CH]O + [H] (hydrogen atom) | 84.6 |
| O-H | COCN(C)C(=O)C[O] + [H] (hydrogen atom) | 109.7 |

### COCN(C)C(=O)COC(F)(F)F

| bond | radicals formed | bond dissociation enthalpy (kcal/mol) |
| --- | --- | --- |
| C-O | [CH3] (methyl radical) + CN(C[O])C(=O)COC(F)(F)F | 84.6 |
| C-O | C[O] (methoxy radical) + [CH2]N(C)C(=O)COC(F)(F)F | 82.3 |
| C-N | [CH2]OC + C[N]C(=O)COC(F)(F)F | 90.7 |
| C-N | COC[N]C(=O)COC(F)(F)F + [CH3] (methyl radical) | 90.7 |
| C-N | C[N]COC + O=[C]COC(F)(F)F | 92.7 |
| C-C | COCN(C)[C]=O + [CH2]OC(F)(F)F | 81.9 |
| C-O | [CH2]C(=O)N(C)COC + [O]C(F)(F)F | 91.4 |
| C-O | COCN(C)C(=O)C[O] + F[C](F)F | 103.1 |
| C-F | COCN(C)C(=O)CO[C](F)F + [F] (fluorine atom) | 128.2 |
| C-H | [CH2]OCN(C)C(=O)COC(F)(F)F + [H] (hydrogen atom) | 97.3 |
| C-H | CO[CH]N(C)C(=O)COC(F)(F)F + [H] (hydrogen atom) | 94.8 |
| C-H | [CH2]N(COC)C(=O)COC(F)(F)F + [H] (hydrogen atom) | 94.5 |
| C-H | COCN(C)C(=O)[CH]OC(F)(F)F + [H] (hydrogen atom) | 94.0 |

### COCN(C)C(=O)CSC

| bond | radicals formed | bond dissociation enthalpy (kcal/mol) |
| --- | --- | --- |
| C-O | [CH3] (methyl radical) + CSCC(=O)N(C)C[O] | 84.6 |
| C-O | C[O] (methoxy radical) + [CH2]N(C)C(=O)CSC | 82.7 |
| C-N | [CH2]OC + C[N]C(=O)CSC | 90.5 |
| C-N | COC[N]C(=O)CSC + [CH3] (methyl radical) | 90.6 |
| C-N | C[N]COC + CSC[C]=O | 92.8 |
| C-C | COCN(C)[C]=O + [CH2]SC | 78.1 |
| C-S | [CH2]C(=O)N(C)COC + C[S] | 70.4 |
| C-S | COCN(C)C(=O)C[S] + [CH3] (methyl radical) | 75.8 |
| C-H | [CH2]OCN(C)C(=O)CSC + [H] (hydrogen atom) | 97.2 |
| C-H | CO[CH]N(C)C(=O)CSC + [H] (hydrogen atom) | 94.8 |
| C-H | [CH2]N(COC)C(=O)CSC + [H] (hydrogen atom) | 94.7 |
| C-H | COCN(C)C(=O)[CH]SC + [H] (hydrogen atom) | 89.2 |
| C-H | [CH2]SCC(=O)N(C)COC + [H] (hydrogen atom) | 94.5 |

### COc1ccc(CC(=O)N(C)CC2CCC2)cc1

| bond | radicals formed | bond dissociation enthalpy (kcal/mol) |
| --- | --- | --- |
| C-O | [CH3] (methyl radical) + CN(CC1CCC1)C(=O)Cc1ccc([O])cc1 | 64.1 |
| C-O | C[O] (methoxy radical) + CN(CC1CCC1)C(=O)Cc1cc[c]cc1 | 101.8 |
| C-C | COc1cc[c]cc1 + [CH2]C(=O)N(C)CC1CCC1 | 101.2 |
| C-C | [CH2]c1ccc(OC)cc1 + CN([C]=O)CC1CCC1 | 73.5 |
| C-N | COc1ccc(C[C]=O)cc1 + C[N]CC1CCC1 | 91.7 |
| C-N | COc1ccc(CC(=O)[N]CC2CCC2)cc1 + [CH3] (methyl radical) | 87.3 |
| C-N | C[N]C(=O)Cc1ccc(OC)cc1 + [CH2]C1CCC1 | 89.3 |
| C-C | [CH2]N(C)C(=O)Cc1ccc(OC)cc1 + [CH]1CCC1 | 83.6 |
| C-H | [CH2]Oc1ccc(CC(=O)N(C)CC2CCC2)cc1 + [H] (hydrogen atom) | 97.6 |
| C-H | COc1[c]cc(CC(=O)N(C)CC2CCC2)cc1 + [H] (hydrogen atom) | 112.4 |
| C-H | COc1c[c]c(CC(=O)N(C)CC2CCC2)cc1 + [H] (hydrogen atom) | 113.0 |
| C-H | COc1ccc([CH]C(=O)N(C)CC2CCC2)cc1 + [H] (hydrogen atom) | 85.7 |
| C-H | [CH2]N(CC1CCC1)C(=O)Cc1ccc(OC)cc1 + [H] (hydrogen atom) | 92.1 |
| C-H | COc1ccc(CC(=O)N(C)[CH]C2CCC2)cc1 + [H] (hydrogen atom) | 93.9 |
| C-H | COc1ccc(CC(=O)N(C)C[C]2CCC2)cc1 + [H] (hydrogen atom) | 98.4 |
| C-H | COc1ccc(CC(=O)N(C)CC2[CH]CC2)cc1 + [H] (hydrogen atom) | 100.4 |
| C-H | COc1ccc(CC(=O)N(C)CC2C[CH]C2)cc1 + [H] (hydrogen atom) | 99.4 |

### COc1ccc(CC(=O)N(C)CCF)cc1

| bond | radicals formed | bond dissociation enthalpy (kcal/mol) |
| --- | --- | --- |
| C-O | [CH3] (methyl radical) + CN(CCF)C(=O)Cc1ccc([O])cc1 | 64.5 |
| C-O | C[O] (methoxy radical) + CN(CCF)C(=O)Cc1cc[c]cc1 | 102.0 |
| C-C | COc1cc[c]cc1 + [CH2]C(=O)N(C)CCF | 100.5 |
| C-C | [CH2]c1ccc(OC)cc1 + CN([C]=O)CCF | 73.9 |
| C-N | COc1ccc(C[C]=O)cc1 + C[N]CCF | 92.1 |
| C-N | COc1ccc(CC(=O)[N]CCF)cc1 + [CH3] (methyl radical) | 89.6 |
| C-N | C[N]C(=O)Cc1ccc(OC)cc1 + [CH2]CF | 90.7 |
| C-C | [CH2]N(C)C(=O)Cc1ccc(OC)cc1 + [CH2]F | 84.8 |
| C-F | [CH2]CN(C)C(=O)Cc1ccc(OC)cc1 + [F] (fluorine atom) | 113.6 |
| C-H | [CH2]Oc1ccc(CC(=O)N(C)CCF)cc1 + [H] (hydrogen atom) | 97.6 |
| C-H | COc1[c]cc(CC(=O)N(C)CCF)cc1 + [H] (hydrogen atom) | 112.5 |
| C-H | COc1c[c]c(CC(=O)N(C)CCF)cc1 + [H] (hydrogen atom) | 112.3 |
| C-H | COc1ccc([CH]C(=O)N(C)CCF)cc1 + [H] (hydrogen atom) | 84.8 |
| C-H | [CH2]N(CCF)C(=O)Cc1ccc(OC)cc1 + [H] (hydrogen atom) | 93.1 |
| C-H | COc1ccc(CC(=O)N(C)[CH]CF)cc1 + [H] (hydrogen atom) | 92.9 |
| C-H | COc1ccc(CC(=O)N(C)C[CH]F)cc1 + [H] (hydrogen atom) | 100.4 |